Computed conformers of CC[C@@H](C[P@@](C)[C@H]1CC[C@@H](CCO)N1)C(=O)O (isolated molecules, atoms numbered as in the SMILES, hydrogens last, ±0.1 kcal/mol)

| conformer | shape | relative energy (kcal/mol) |
| --- | --- | --- |
| 1 | C1-C2-C3-C4 178°; C2-C3-C4-P5 -171°; C3-C4-P5-C6 146°; C4-P5-C7-C8 -61°; C9-C10-C11-C12 180°; hydrogen bond O13-H···N14 2.13 Å; hydrogen bond O17-H···O13 1.86 Å | 0.00 |
| 2 | C1-C2-C3-C4 178°; C2-C3-C4-P5 -73°; C3-C4-P5-C6 167°; C4-P5-C7-C8 68°; C9-C10-C11-C12 -175°; hydrogen bond O13-H···N14 2.02 Å | 1.59 |
| 3 | C1-C2-C3-C4 -180°; C2-C3-C4-P5 -63°; C3-C4-P5-C6 178°; C4-P5-C7-C8 75°; C9-C10-C11-C12 -175°; hydrogen bond O13-H···N14 2.01 Å | 1.72 |
| 4 | C1-C2-C3-C4 -57°; C2-C3-C4-P5 -56°; C3-C4-P5-C6 -169°; C4-P5-C7-C8 -169°; C9-C10-C11-C12 59°; hydrogen bond O13-H···N14 1.95 Å | 3.32 |
| 5 | C1-C2-C3-C4 174°; C2-C3-C4-P5 -95°; C3-C4-P5-C6 -169°; C4-P5-C7-C8 -159°; C9-C10-C11-C12 179°; hydrogen bond N14-H···O16 2.29 Å | 3.74 |